Computed electron affinities of radicals (isolated molecules, 298.15 K, ±2 kJ/mol)

radical: anion, electron affinity (kJ/mol)
- [C]#CCCc1cccc(Br)c1: [C-]#CCCc1cccc(Br)c1, 300